**Deprotonation enthalpies of Nc1ccc2cc(Br)oc2c1, calculated (gas phase, 298.15 K, ±0.02 eV)**

ion formed,atom,deprotonation enthalpy (eV)
[NH-]c1ccc2cc(Br)oc2c1,N,15.597